Computed geometry (gas phase, Å, at the energy minimum):

36
C10H19N5O2
H 1.697 -0.868 -1.596
H -1.869 -3.413 2.451
H 1.926 -1.802 -0.133
N -1.406 -2.537 2.248
H -0.192 3.610 -0.313
H 1.226 3.136 -1.970
H -1.539 -0.089 -0.673
O 1.279 2.093 0.108
C -1.001 -0.561 0.150
N -0.475 -2.690 1.173
C 0.711 1.191 -0.492
H 2.795 -1.283 1.887
C 1.058 -0.098 1.559
H -2.589 3.847 0.235
H 0.410 -3.279 -1.226
C -0.989 -2.070 -0.046
C 1.182 -1.284 -0.730
H -1.853 2.417 0.541
C -0.727 2.653 -1.988
H 3.096 0.131 0.869
H -1.558 2.555 -2.673
H -0.375 -1.965 -2.095
H -0.891 -2.244 3.066
N -1.006 3.535 -0.916
C 0.058 -2.250 -1.135
O 0.334 0.093 2.508
H -1.466 -0.271 1.088
H -1.976 -2.453 -0.325
N -2.143 3.052 -0.198
C 0.159 1.419 -1.840
C 0.494 -0.177 0.131
H -0.291 -3.671 1.001
H -0.053 0.555 -2.454
H 2.842 0.323 2.623
N 0.581 2.628 -2.573
C 2.549 -0.231 1.736
SMILES: CC(=O)[C@@]1(C(=O)[C@@H]2N[C@@H]2NN)CC[C@@H](NN)C1

36
C10H19N5O2
H 0.135 -2.104 0.344
C 0.765 -2.254 -1.779
H 2.596 -4.653 -2.696
N 1.661 -3.330 -1.551
O 2.199 -0.010 1.854
C 0.028 2.106 0.402
H 2.746 -0.280 -0.983
C 0.028 -1.660 -0.636
H -4.324 1.839 0.920
H -1.228 3.444 1.585
H -1.942 1.334 3.007
H -0.105 2.386 -0.643
H 0.878 2.662 0.800
N 1.743 -4.116 -2.743
H 3.674 0.878 -0.023
H -1.167 -1.847 -2.254
H 1.084 -1.590 -2.571
H 2.292 1.422 -1.023
N -0.667 -2.486 -1.640
C -1.026 1.436 2.431
H 1.314 -3.882 -0.773
C 1.768 0.354 0.785
C -0.588 0.134 1.759
C 0.268 0.583 0.547
C -1.198 2.396 1.262
C 2.680 0.631 -0.384
N -3.564 2.436 1.211
O -0.586 0.345 -1.702
C -0.154 -0.180 -0.697
N -2.391 2.029 0.507
H -0.012 -0.508 2.420
H -2.351 2.451 -0.414
H -0.238 1.805 3.089
H -1.464 -0.409 1.408
H 0.958 -4.756 -2.803
H -3.814 3.393 0.984
SMILES: CC(=O)[C@@]1(C(=O)[C@H]2N[C@@H]2NN)CC[C@H](NN)C1